# Enthalpies of homolysis (calculated, isolated molecules, 298.15 K, machine-learned potential, ±0.02 eV)

## CC(=O)CS(=O)(=O)NCCc1ccccc1

bond	radicals formed	enthalpy of homolysis (eV)
C-C	[CH3] + O=[C]CS(=O)(=O)NCCc1ccccc1	3.825
C-C	C[C]=O + [CH2]S(=O)(=O)NCCc1ccccc1	3.702
C-S	[CH2]C(C)=O + O=[S](=O)NCCc1ccccc1	2.951
N-S	CC(=O)C[S](=O)=O + [NH]CCc1ccccc1	3.406
C-N	CC(=O)CS([NH])(=O)=O + [CH2]Cc1ccccc1	4.060
C-C	[CH2]NS(=O)(=O)CC(C)=O + [CH2]c1ccccc1	3.241
C-C	[CH2]CNS(=O)(=O)CC(C)=O + [c]1ccccc1	4.527
C-H	[CH2]C(=O)CS(=O)(=O)NCCc1ccccc1 + [H]	4.168
C-H	CC(=O)[CH]S(=O)(=O)NCCc1ccccc1 + [H]	4.271
N-H	CC(=O)CS(=O)(=O)[N]CCc1ccccc1 + [H]	4.491
C-H	CC(=O)CS(=O)(=O)N[CH]Cc1ccccc1 + [H]	4.120
C-H	CC(=O)CS(=O)(=O)NC[CH]c1ccccc1 + [H]	3.863
C-H	CC(=O)CS(=O)(=O)NCCc1[c]cccc1 + [H]	4.898
C-H	CC(=O)CS(=O)(=O)NCCc1c[c]ccc1 + [H]	4.889
C-H	CC(=O)CS(=O)(=O)NCCc1cc[c]cc1 + [H]	4.900

## CC(=O)CS(=O)(=O)NCCl

bond	radicals formed	enthalpy of homolysis (eV)
C-C	[CH3] + O=[C]CS(=O)(=O)NCCl	3.757
C-C	C[C]=O + [CH2]S(=O)(=O)NCCl	3.680
C-S	[CH2]C(C)=O + O=[S](=O)NCCl	2.990
N-S	CC(=O)C[S](=O)=O + [NH]CCl	3.342
C-N	CC(=O)CS([NH])(=O)=O + [CH2]Cl	3.941
C-Cl	[CH2]NS(=O)(=O)CC(C)=O + [Cl]	3.500
C-H	[CH2]C(=O)CS(=O)(=O)NCCl + [H]	4.314
C-H	CC(=O)[CH]S(=O)(=O)NCCl + [H]	4.190
N-H	CC(=O)CS(=O)(=O)[N]CCl + [H]	4.671
C-H	CC(=O)CS(=O)(=O)N[CH]Cl + [H]	4.286

## CC(=O)CS(=O)(=O)NCN

bond	radicals formed	enthalpy of homolysis (eV)
C-C	[CH3] + NCNS(=O)(=O)C[C]=O	3.765
C-C	C[C]=O + [CH2]S(=O)(=O)NCN	3.744
C-S	[CH2]C(C)=O + NCN[S](=O)=O	2.934
N-S	CC(=O)C[S](=O)=O + [NH]CN	3.354
C-N	CC(=O)CS([NH])(=O)=O + [CH2]N	3.816
C-N	[CH2]NS(=O)(=O)CC(C)=O + [NH2]	3.683
C-H	[CH2]C(=O)CS(=O)(=O)NCN + [H]	4.181
C-H	CC(=O)[CH]S(=O)(=O)NCN + [H]	4.264
N-H	CC(=O)CS(=O)(=O)[N]CN + [H]	4.517
C-H	CC(=O)CS(=O)(=O)N[CH]N + [H]	3.955
N-H	CC(=O)CS(=O)(=O)NC[NH] + [H]	4.389

## CC(=O)CS(=O)(=O)NCNC(C)=O

bond	radicals formed	enthalpy of homolysis (eV)
C-C	[CH3] + CC(=O)NCNS(=O)(=O)C[C]=O	3.781
C-C	C[C]=O + [CH2]S(=O)(=O)NCNC(C)=O	3.696
C-S	[CH2]C(C)=O + CC(=O)NCN[S](=O)=O	2.981
N-S	CC(=O)C[S](=O)=O + CC(=O)NC[NH]	3.468
C-N	CC(=O)CS([NH])(=O)=O + [CH2]NC(C)=O	3.896
C-N	[CH2]NS(=O)(=O)CC(C)=O + CC([NH])=O	4.155
C-N	CC(=O)CS(=O)(=O)NC[NH] + C[C]=O	4.273
C-C	CC(=O)CS(=O)(=O)NCN[C]=O + [CH3]	3.920
C-H	[CH2]C(=O)CS(=O)(=O)NCNC(C)=O + [H]	4.224
C-H	CC(=O)[CH]S(=O)(=O)NCNC(C)=O + [H]	4.253
N-H	CC(=O)CS(=O)(=O)[N]CNC(C)=O + [H]	4.638
C-H	CC(=O)CS(=O)(=O)N[CH]NC(C)=O + [H]	4.100
N-H	CC(=O)CS(=O)(=O)NC[N]C(C)=O + [H]	4.787
C-H	[CH2]C(=O)NCNS(=O)(=O)CC(C)=O + [H]	4.262

## CC(=O)CS(=O)(=O)NCOC(C)=O

bond	radicals formed	enthalpy of homolysis (eV)
C-C	[CH3] + CC(=O)OCNS(=O)(=O)C[C]=O	3.817
C-C	C[C]=O + [CH2]S(=O)(=O)NCOC(C)=O	3.648
C-S	[CH2]C(C)=O + CC(=O)OCN[S](=O)=O	2.938
N-S	CC(=O)C[S](=O)=O + CC(=O)OC[NH]	3.418
C-N	CC(=O)CS([NH])(=O)=O + [CH2]OC(C)=O	4.097
C-O	[CH2]NS(=O)(=O)CC(C)=O + CC([O])=O	3.803
C-O	CC(=O)CS(=O)(=O)NC[O] + C[C]=O	4.329
C-C	CC(=O)CS(=O)(=O)NCO[C]=O + [CH3]	4.205
C-H	[CH2]C(=O)CS(=O)(=O)NCOC(C)=O + [H]	4.170
C-H	CC(=O)[CH]S(=O)(=O)NCOC(C)=O + [H]	4.211
N-H	CC(=O)CS(=O)(=O)[N]COC(C)=O + [H]	4.678
C-H	CC(=O)CS(=O)(=O)N[CH]OC(C)=O + [H]	4.290
C-H	[CH2]C(=O)OCNS(=O)(=O)CC(C)=O + [H]	4.308

## CC(=O)CS(=O)(=O)NC[N+](=O)[O-]

bond	radicals formed	enthalpy of homolysis (eV)
C-C	[CH3] + O=[C]CS(=O)(=O)NC[N+](=O)[O-]	3.788
C-C	C[C]=O + [CH2]S(=O)(=O)NC[N+](=O)[O-]	3.717
C-S	[CH2]C(C)=O + O=[N+]([O-])CN[S](=O)=O	3.037
N-S	CC(=O)C[S](=O)=O + [NH]C[N+](=O)[O-]	3.315
C-N	CC(=O)CS([NH])(=O)=O + [CH2][N+](=O)[O-]	4.012
C-H	[CH2]C(=O)CS(=O)(=O)NC[N+](=O)[O-] + [H]	4.188
C-H	CC(=O)[CH]S(=O)(=O)NC[N+](=O)[O-] + [H]	4.210
N-H	CC(=O)CS(=O)(=O)[N]C[N+](=O)[O-] + [H]	4.782
C-H	CC(=O)CS(=O)(=O)N[CH][N+](=O)[O-] + [H]	4.024
C-N	[CH2]NS(=O)(=O)CC(C)=O + O=[N+][O-]	2.488

## CC(=O)NCNS(=O)(=O)CC#N

bond	radicals formed	enthalpy of homolysis (eV)
C-C	[CH3] + N#CCS(=O)(=O)NCN[C]=O	3.953
C-N	C[C]=O + N#CCS(=O)(=O)NC[NH]	4.290
C-N	CC([NH])=O + [CH2]NS(=O)(=O)CC#N	4.207
C-N	[CH2]NC(C)=O + N#CCS([NH])(=O)=O	3.934
N-S	CC(=O)NC[NH] + N#CC[S](=O)=O	3.541
C-S	CC(=O)NCN[S](=O)=O + [CH2]C#N	2.787
C-C	[CH2]S(=O)(=O)NCNC(C)=O + [C]#N	5.157
C-H	[CH2]C(=O)NCNS(=O)(=O)CC#N + [H]	4.266
N-H	CC(=O)[N]CNS(=O)(=O)CC#N + [H]	4.816
C-H	CC(=O)N[CH]NS(=O)(=O)CC#N + [H]	4.119
N-H	CC(=O)NC[N]S(=O)(=O)CC#N + [H]	4.692
C-H	CC(=O)NCNS(=O)(=O)[CH]C#N + [H]	4.151

## CC(=O)NCNS(=O)(=O)CC(C)(C)C

bond	radicals formed	enthalpy of homolysis (eV)
C-C	[CH3] + CC(C)(C)CS(=O)(=O)NCN[C]=O	3.912
C-N	C[C]=O + CC(C)(C)CS(=O)(=O)NC[NH]	4.350
C-N	CC([NH])=O + [CH2]NS(=O)(=O)CC(C)(C)C	4.152
C-N	[CH2]NC(C)=O + CC(C)(C)CS([NH])(=O)=O	3.769
N-S	CC(=O)NC[NH] + CC(C)(C)C[S](=O)=O	3.321
C-S	CC(=O)NCN[S](=O)=O + [CH2]C(C)(C)C	3.238
C-C	[CH2]S(=O)(=O)NCNC(C)=O + C[C](C)C	3.834
C-C	C[C](C)CS(=O)(=O)NCNC(C)=O + [CH3]	3.646
C-H	[CH2]C(=O)NCNS(=O)(=O)CC(C)(C)C + [H]	4.268
N-H	CC(=O)[N]CNS(=O)(=O)CC(C)(C)C + [H]	4.764
C-H	CC(=O)N[CH]NS(=O)(=O)CC(C)(C)C + [H]	4.084
N-H	CC(=O)NC[N]S(=O)(=O)CC(C)(C)C + [H]	4.574
C-H	CC(=O)NCNS(=O)(=O)[CH]C(C)(C)C + [H]	4.314
C-H	[CH2]C(C)(C)CS(=O)(=O)NCNC(C)=O + [H]	4.459